Tautomeric equilibria (calculated, isolated molecules, 298.15 K, ±1.5 to 4 kJ/mol)

tautomer A: tautomer B; ΔH (A to B) (kJ/mol); ΔG (A to B) (kJ/mol); B at equilibrium (%)
C#Cc1cc(=S)[nH][nH]1: C#Cc1cc(S)[nH]n1; -51; -53; >99
C#CC1=NN=C(S)C1: C#Cc1cc(S)[nH]n1; -73; -73; >99
C#CC1=NNC(=S)C1: C#Cc1cc(S)[nH]n1; -33; -34; >99
C#Cc1cc(S)n[nH]1: C#Cc1cc(S)[nH]n1; 3; 3; 20
CSC1C=C(C#CCCO)C=CC1=O: CSc1cc(C#CCCO)ccc1O; -93; -92; >99
O=C(C=CCC(=O)O)C=C(O)O: O=C(O)CC=CC(=O)CC(=O)O; -17; -27; >99
O=C(O)C=C(O)C=CC=C(O)O: O=C(O)CC=CC(=O)CC(=O)O; -63; -68; >99
O=C(O)C=CCC(=O)CC(=O)O: O=C(O)CC=CC(=O)CC(=O)O; -1; -3; 73
O=C(O)C=CC=C(O)CC(=O)O: O=C(O)CC=CC(=O)CC(=O)O; -9; -12; >99
COC1CC(=C(O)c2snnc2S(=O)(=O)N=C(O)O)SC(NN)N1: COC1CC(C(=O)c2snnc2S(=O)(=O)NC(=O)O)SC(NN)N1; -61; -57; >99
COC1CC(C(=O)c2snnc2S(=O)(=O)N=C(O)O)SC(NN)N1: COC1CC(C(=O)c2snnc2S(=O)(=O)NC(=O)O)SC(NN)N1; -47; -43; >99
COC1CC(=C(O)c2snnc2S(=O)(=O)NC(=O)O)SC(NN)N1: COC1CC(C(=O)c2snnc2S(=O)(=O)NC(=O)O)SC(NN)N1; -37; -31; >99